Isomers of C7H11BrOS (calculated, isolated molecules, 298.15 K, machine-learned potential, ±0.8 kJ/mol)

| isomer | relative enthalpy (kJ/mol) |
| --- | --- |
| C[S@](=O)[C@@H]1C=CCC[C@H]1Br | 0 |
| C[S@](=O)[C@H]1C=CCC[C@@H]1Br | 4 |
| C[S@](=O)[C@H]1C=CCC[C@H]1Br | 9 |
| C[S@](=O)[C@@H]1C=CCC[C@@H]1Br | 10 |